## Reaction enthalpies from bond strengths, computed (gas phase, 298.15 K, bond dissociation enthalpies in kJ/mol, machine-learned potential, ±2 kJ/mol)

C#CCC(C)C(C)=O + ammonia (N) -> C#CCC(C)N + acetaldehyde (CC=O)
Broken: C-C in C#CCC(C)C(C)=O 345, N-H in ammonia (N) 449
Formed: C-N in C#CCC(C)N 367, C-H in acetaldehyde (CC=O) 373
ΔH = 794 - 740 = 54 kJ/mol

C#CCC(C)C(N)=O + water (O) -> hydroxyacetylene (C#CO) + CC(C)C(N)=O
Broken: C-C in C#CCC(C)C(N)=O 528, O-H in water (O) 496
Formed: C-O in hydroxyacetylene (C#CO) 512, C-H in CC(C)C(N)=O 427
ΔH = 1024 - 939 = 85 kJ/mol

C#CCC(C)C1CC1 + hydrogen peroxide (OO) -> hydroxyacetylene (C#CO) + CC(CO)C1CC1
Broken: C-C in C#CCC(C)C1CC1 527, O-O in hydrogen peroxide (OO) 210
Formed: C-O in hydroxyacetylene (C#CO) 512, C-O in CC(CO)C1CC1 397
ΔH = 737 - 909 = -172 kJ/mol